# Computed isomers (gas phase, 298.15 K)

## C9H9NOS (±2 kJ/mol)

{"isomer": "CC#Cc1cccnc1[S@](C)=O", "enthalpy_above_the_lowest_of_these_kj_per_mol": 179.4}
{"isomer": "CSc1cccc(OCC#N)c1", "enthalpy_above_the_lowest_of_these_kj_per_mol": 21.5}
{"isomer": "CSCOc1cccc(C#N)c1", "enthalpy_above_the_lowest_of_these_kj_per_mol": 0.0}

## C15H17F3 (±1.2 kJ/mol)

{"isomer": "CC(C)/C(=C\\c1ccc(C(F)(F)F)cc1)C1CC1", "enthalpy_above_the_lowest_of_these_kj_per_mol": 1.4}
{"isomer": "CC(C)/C(=C/c1ccc(C(F)(F)F)cc1)C1CC1", "enthalpy_above_the_lowest_of_these_kj_per_mol": 0.0}

## C9H13FN2O2S (±3 kJ/mol)

{"isomer": "CN(C)CNS(=O)(=O)c1cccc(F)c1", "enthalpy_above_the_lowest_of_these_kj_per_mol": 17.2}
{"isomer": "CN(C)c1cccc(S(=O)(=O)NCF)c1", "enthalpy_above_the_lowest_of_these_kj_per_mol": 0.0}